Electron affinities of radicals, computed (isolated molecules, 298.15 K, from a machine-learned potential, ±1.8 kJ/mol)

radical	anion	electron affinity (kJ/mol)
CO[SiH2]C([O])=O	CO[SiH2]C(=O)[O-]	284
[CH2]C(=O)[SiH2]OC	[CH2-]C(=O)[SiH2]OC	222
CO[SiH2]C([NH])=O	CO[SiH2]C([NH-])=O	277